Effects of one substituent (calculated, isolated molecules, 298.15 K, ±2 kJ/mol):

**Bond dissociation enthalpy**

{"substituent": "tert-butyl", "molecule": "CC(C)(C)c1ccc2ccc(CO)cc2n1", "product": "CC(C)(C)c1c[c]c2ccc(CO)cc2n1 + [H]", "bond_dissociation_enthalpy_kj_per_mol": 469}
{"substituent": "aminomethyl", "molecule": "NCc1ccc2ccc(CO)cc2n1", "product": "NCc1c[c]c2ccc(CO)cc2n1 + [H]", "bond_dissociation_enthalpy_kj_per_mol": 469}
{"substituent": "ethyl", "molecule": "CCc1ccc2ccc(CO)cc2n1", "product": "CCc1c[c]c2ccc(CO)cc2n1 + [H]", "bond_dissociation_enthalpy_kj_per_mol": 470}
{"substituent": "dimethylamino", "molecule": "CN(C)c1ccc2ccc(CO)cc2n1", "product": "CN(C)c1c[c]c2ccc(CO)cc2n1 + [H]", "bond_dissociation_enthalpy_kj_per_mol": 470}
{"substituent": "methyl", "molecule": "Cc1ccc2ccc(CO)cc2n1", "product": "Cc1c[c]c2ccc(CO)cc2n1 + [H]", "bond_dissociation_enthalpy_kj_per_mol": 470}
{"substituent": "phenyl", "molecule": "OCc1ccc2ccc(-c3ccccc3)nc2c1", "product": "OCc1ccc2[c]cc(-c3ccccc3)nc2c1 + [H]", "bond_dissociation_enthalpy_kj_per_mol": 470}
{"substituent": "vinyl", "molecule": "C=Cc1ccc2ccc(CO)cc2n1", "product": "C=Cc1c[c]c2ccc(CO)cc2n1 + [H]", "bond_dissociation_enthalpy_kj_per_mol": 470}
{"substituent": "methylthio", "molecule": "CSc1ccc2ccc(CO)cc2n1", "product": "CSc1c[c]c2ccc(CO)cc2n1 + [H]", "bond_dissociation_enthalpy_kj_per_mol": 471}
{"substituent": "amino", "molecule": "Nc1ccc2ccc(CO)cc2n1", "product": "Nc1c[c]c2ccc(CO)cc2n1 + [H]", "bond_dissociation_enthalpy_kj_per_mol": 471}
{"substituent": "mercapto", "molecule": "OCc1ccc2ccc(S)nc2c1", "product": "OCc1ccc2[c]cc(S)nc2c1 + [H]", "bond_dissociation_enthalpy_kj_per_mol": 471}
{"substituent": "carbamoyl", "molecule": "NC(=O)c1ccc2ccc(CO)cc2n1", "product": "NC(=O)c1c[c]c2ccc(CO)cc2n1 + [H]", "bond_dissociation_enthalpy_kj_per_mol": 471}
{"substituent": "hydroxymethyl", "molecule": "OCc1ccc2ccc(CO)nc2c1", "product": "OCc1ccc2[c]cc(CO)nc2c1 + [H]", "bond_dissociation_enthalpy_kj_per_mol": 471}
{"substituent": "acetamido", "molecule": "CC(=O)Nc1ccc2ccc(CO)cc2n1", "product": "CC(=O)Nc1c[c]c2ccc(CO)cc2n1 + [H]", "bond_dissociation_enthalpy_kj_per_mol": 472}
{"substituent": "methoxy", "molecule": "COc1ccc2ccc(CO)cc2n1", "product": "COc1c[c]c2ccc(CO)cc2n1 + [H]", "bond_dissociation_enthalpy_kj_per_mol": 472}
{"substituent": "carboxy", "molecule": "O=C(O)c1ccc2ccc(CO)cc2n1", "product": "O=C(O)c1c[c]c2ccc(CO)cc2n1 + [H]", "bond_dissociation_enthalpy_kj_per_mol": 473}
{"substituent": "trifluoromethyl", "molecule": "OCc1ccc2ccc(C(F)(F)F)nc2c1", "product": "OCc1ccc2[c]cc(C(F)(F)F)nc2c1 + [H]", "bond_dissociation_enthalpy_kj_per_mol": 473}
{"substituent": "acetoxy", "molecule": "CC(=O)Oc1ccc2ccc(CO)cc2n1", "product": "CC(=O)Oc1c[c]c2ccc(CO)cc2n1 + [H]", "bond_dissociation_enthalpy_kj_per_mol": 473}
{"substituent": "cyano", "molecule": "N#Cc1ccc2ccc(CO)cc2n1", "product": "N#Cc1c[c]c2ccc(CO)cc2n1 + [H]", "bond_dissociation_enthalpy_kj_per_mol": 474}
{"substituent": "fluoro", "molecule": "OCc1ccc2ccc(F)nc2c1", "product": "OCc1ccc2[c]cc(F)nc2c1 + [H]", "bond_dissociation_enthalpy_kj_per_mol": 474}
{"substituent": "nitro", "molecule": "O=[N+]([O-])c1ccc2ccc(CO)cc2n1", "product": "O=[N+]([O-])c1c[c]c2ccc(CO)cc2n1 + [H]", "bond_dissociation_enthalpy_kj_per_mol": 474}

**Deprotonation enthalpy**

{"substituent": "nitro", "molecule": "NCNc1cccc([N+](=O)[O-])c1", "product": "NC[N-]c1cccc([N+](=O)[O-])c1", "deprotonation_enthalpy_kj_per_mol": 1460}
{"substituent": "chloro", "molecule": "NCNc1cccc(Cl)c1", "product": "NC[N-]c1cccc(Cl)c1", "deprotonation_enthalpy_kj_per_mol": 1485}
{"substituent": "acetamido", "molecule": "CC(=O)Nc1cccc(NCN)c1", "product": "CC(=O)Nc1cccc([N-]CN)c1", "deprotonation_enthalpy_kj_per_mol": 1487}
{"substituent": "acetyl", "molecule": "CC(=O)c1cccc(NCN)c1", "product": "CC(=O)c1cccc([N-]CN)c1", "deprotonation_enthalpy_kj_per_mol": 1489}
{"substituent": "carbamoyl", "molecule": "NCNc1cccc(C(N)=O)c1", "product": "NC[N-]c1cccc(C(N)=O)c1", "deprotonation_enthalpy_kj_per_mol": 1490}
{"substituent": "fluoro", "molecule": "NCNc1cccc(F)c1", "product": "NC[N-]c1cccc(F)c1", "deprotonation_enthalpy_kj_per_mol": 1492}
{"substituent": "ethynyl", "molecule": "C#Cc1cccc(NCN)c1", "product": "C#Cc1cccc([N-]CN)c1", "deprotonation_enthalpy_kj_per_mol": 1494}
{"substituent": "hydroxymethyl", "molecule": "NCNc1cccc(CO)c1", "product": "NC[N-]c1cccc(CO)c1", "deprotonation_enthalpy_kj_per_mol": 1495}
{"substituent": "methylthio", "molecule": "CSc1cccc(NCN)c1", "product": "CSc1cccc([N-]CN)c1", "deprotonation_enthalpy_kj_per_mol": 1499}
{"substituent": "vinyl", "molecule": "C=Cc1cccc(NCN)c1", "product": "C=Cc1cccc([N-]CN)c1", "deprotonation_enthalpy_kj_per_mol": 1504}
{"substituent": "hydroxy", "molecule": "NCNc1cccc(O)c1", "product": "NC[N-]c1cccc(O)c1", "deprotonation_enthalpy_kj_per_mol": 1509}
{"substituent": "isopropyl", "molecule": "CC(C)c1cccc(NCN)c1", "product": "CC(C)c1cccc([N-]CN)c1", "deprotonation_enthalpy_kj_per_mol": 1511}
{"substituent": "tert-butyl", "molecule": "CC(C)(C)c1cccc(NCN)c1", "product": "CC(C)(C)c1cccc([N-]CN)c1", "deprotonation_enthalpy_kj_per_mol": 1512}
{"substituent": "methoxy", "molecule": "COc1cccc(NCN)c1", "product": "COc1cccc([N-]CN)c1", "deprotonation_enthalpy_kj_per_mol": 1512}
{"substituent": "ethyl", "molecule": "CCc1cccc(NCN)c1", "product": "CCc1cccc([N-]CN)c1", "deprotonation_enthalpy_kj_per_mol": 1513}
{"substituent": "H", "molecule": "NCNc1ccccc1", "product": "NC[N-]c1ccccc1", "deprotonation_enthalpy_kj_per_mol": 1514}
{"substituent": "methyl", "molecule": "Cc1cccc(NCN)c1", "product": "Cc1cccc([N-]CN)c1", "deprotonation_enthalpy_kj_per_mol": 1514}
{"substituent": "cyclopropyl", "molecule": "NCNc1cccc(C2CC2)c1", "product": "NC[N-]c1cccc(C2CC2)c1", "deprotonation_enthalpy_kj_per_mol": 1515}
{"substituent": "dimethylamino", "molecule": "CN(C)c1cccc(NCN)c1", "product": "CN(C)c1cccc([N-]CN)c1", "deprotonation_enthalpy_kj_per_mol": 1516}
{"substituent": "amino", "molecule": "NCNc1cccc(N)c1", "product": "NC[N-]c1cccc(N)c1", "deprotonation_enthalpy_kj_per_mol": 1517}

**Exchange of chlorine for hydroxyl with O**

{"substituent": "carbamoyl", "molecule": "NC(=O)C(Cl)Cl", "product": "NC(=O)C(O)Cl + Cl", "reaction_enthalpy_kj_per_mol": -21}
{"substituent": "2-oxopropyl", "molecule": "CC(=O)CC(Cl)Cl", "product": "CC(=O)CC(O)Cl + Cl", "reaction_enthalpy_kj_per_mol": -15}
{"substituent": "mercapto", "molecule": "SC(Cl)Cl", "product": "OC(S)Cl + Cl", "reaction_enthalpy_kj_per_mol": -15}
{"substituent": "methylsulfonyl", "molecule": "CS(=O)(=O)C(Cl)Cl", "product": "CS(=O)(=O)C(O)Cl + Cl", "reaction_enthalpy_kj_per_mol": -15}
{"substituent": "difluoromethyl", "molecule": "FC(F)C(Cl)Cl", "product": "OC(Cl)C(F)F + Cl", "reaction_enthalpy_kj_per_mol": -10}
{"substituent": "hydroxymethyl", "molecule": "OCC(Cl)Cl", "product": "OCC(O)Cl + Cl", "reaction_enthalpy_kj_per_mol": -10}
{"substituent": "propargyl", "molecule": "C#CCC(Cl)Cl", "product": "C#CCC(O)Cl + Cl", "reaction_enthalpy_kj_per_mol": -10}
{"substituent": "4-nitrophenyl", "molecule": "O=[N+]([O-])c1ccc(C(Cl)Cl)cc1", "product": "O=[N+]([O-])c1ccc(C(O)Cl)cc1 + Cl", "reaction_enthalpy_kj_per_mol": -7}
{"substituent": "4-pyridyl", "molecule": "ClC(Cl)c1ccncc1", "product": "OC(Cl)c1ccncc1 + Cl", "reaction_enthalpy_kj_per_mol": -6}
{"substituent": "4-fluorophenyl", "molecule": "Fc1ccc(C(Cl)Cl)cc1", "product": "OC(Cl)c1ccc(F)cc1 + Cl", "reaction_enthalpy_kj_per_mol": -5}
{"substituent": "tert-butyl", "molecule": "CC(C)(C)C(Cl)Cl", "product": "CC(C)(C)C(O)Cl + Cl", "reaction_enthalpy_kj_per_mol": -4}
{"substituent": "ethyl", "molecule": "CCC(Cl)Cl", "product": "CCC(O)Cl + Cl", "reaction_enthalpy_kj_per_mol": -4}
{"substituent": "vinyl", "molecule": "C=CC(Cl)Cl", "product": "C=CC(O)Cl + Cl", "reaction_enthalpy_kj_per_mol": -3}
{"substituent": "4-methoxyphenyl", "molecule": "COc1ccc(C(Cl)Cl)cc1", "product": "COc1ccc(C(O)Cl)cc1 + Cl", "reaction_enthalpy_kj_per_mol": -3}
{"substituent": "isopropyl", "molecule": "CC(C)C(Cl)Cl", "product": "CC(C)C(O)Cl + Cl", "reaction_enthalpy_kj_per_mol": -3}
{"substituent": "4-aminophenyl", "molecule": "Nc1ccc(C(Cl)Cl)cc1", "product": "Nc1ccc(C(O)Cl)cc1 + Cl", "reaction_enthalpy_kj_per_mol": -3}
{"substituent": "cyclopropyl", "molecule": "ClC(Cl)C1CC1", "product": "OC(Cl)C1CC1 + Cl", "reaction_enthalpy_kj_per_mol": -2}
{"substituent": "cyclobutyl", "molecule": "ClC(Cl)C1CCC1", "product": "OC(Cl)C1CCC1 + Cl", "reaction_enthalpy_kj_per_mol": -1}
{"substituent": "dihydroxyboryl", "molecule": "OB(O)C(Cl)Cl", "product": "OB(O)C(O)Cl + Cl", "reaction_enthalpy_kj_per_mol": 1}
{"substituent": "dimethylphosphino", "molecule": "CP(C)C(Cl)Cl", "product": "CP(C)C(O)Cl + Cl", "reaction_enthalpy_kj_per_mol": 2}